**Bond dissociation enthalpies of O=C(O)c1ccno1, calculated (gas phase, 298.15 K, from a machine-learned potential, ±1.9 kJ/mol)**

bond  radicals formed                         bond dissociation enthalpy (kJ/mol)
C-C   O=[C]O + [c]1ccno1                      455
C-O   O=[C]c1ccno1 + [OH] (hydroxyl radical)  459
O-H   [O]C(=O)c1ccno1 + [H] (hydrogen atom)   467
C-H   O=C(O)c1c[c]no1 + [H] (hydrogen atom)   493
C-H   O=C(O)c1[c]cno1 + [H] (hydrogen atom)   513